## Tautomers, computed (isolated molecules, 298.15 K, from a machine-learned potential, ±0.5 kcal/mol)

tautomer A: tautomer B | ΔH (A to B) (kcal/mol) | ΔG (A to B) (kcal/mol)
- C=C(Cl)C=CC(N)=O: C=C(Cl)C=CC(=N)O | 11.0 | 12.0
- COC(=O)C1CCN(F)C(=O)C1: COC(=O)C1C=C(O)N(F)CC1 | 15.0 | 15.0
- COC(=O)C1CCN(F)C(=O)C1: COC(O)=C1CCN(F)C(=O)C1 | 26.4 | 26.0
- COC(=O)C1CCN(F)C(=O)C1: COC(O)=C1C=C(O)N(F)CC1 | 36.1 | 35.7
- NC(=O)c1cnc(Br)o1: N=C(O)c1cnc(Br)o1 | 11.8 | 12.4